Calculated bonds broken and formed (gas phase, 298.15 K, bond dissociation enthalpies in kJ/mol, from a machine-learned potential, ±2 kJ/mol):

COc1ccc(C2NC2F)cc1 + [H][H] -> CO + FC1NC1c1ccccc1: ΔH -49.0 kJ/mol
  broken: O-C in COc1ccc(C2NC2F)cc1 426.5, H-H in [H][H] 435.4
  formed: O-H in CO 438.1, C-H in FC1NC1c1ccccc1 472.8